A distorted molecule, computed positions (Å) and forces (kcal/mol/Å, ±0.2). Atoms in the order of the SMILES, hydrogens last

**FC(F)(F)c1ccc(CBr)cc1**

Energy above the relaxed shape: 143.1 kcal/mol

atom x y z Fx Fy Fz
F1 2.059 1.453 2.587 203.1 12.3 7.6
C2 0.921 1.180 2.458 -240.0 -74.1 59.0
F3 0.248 2.235 2.845 -32.1 61.7 -18.9
F4 0.405 0.317 3.564 45.1 -2.9 -25.9
C5 0.354 0.514 1.253 35.5 -49.7 1.0
C6 0.560 -0.933 1.122 -43.5 116.5 -43.0
C7 0.193 -1.323 -0.179 0.2 4.0 69.2
C8 -0.335 -0.575 -1.136 39.4 27.4 -26.7
C9 -0.539 -1.205 -2.439 -63.4 49.0 -67.8
Br10 -2.515 -1.506 -2.743 -8.5 -2.1 7.5
C11 -0.313 0.802 -0.831 -134.7 -116.4 -537.1
C12 -0.159 1.350 0.151 135.7 218.7 488.0
H13 0.640 -1.654 1.887 16.8 -4.7 19.7
H14 0.023 -2.292 -0.271 1.9 -105.2 -17.9
H15 -0.473 -0.627 -3.395 15.7 12.4 32.8
H16 -0.242 -2.135 -2.815 29.4 -37.4 25.0
H17 -0.640 1.661 -1.800 19.0 -67.6 53.0
H18 -0.026 2.461 0.439 -19.7 -41.9 -25.4